**Computed electron affinities of radicals (gas phase, 298.15 K, ±0.5 kcal/mol)**

radical,anion,electron affinity (kcal/mol)
CCC([NH])CNC(C)=O,CCC([NH-])CNC(C)=O,36.1
CCC(N)C[N]C(C)=O,CCC(N)C[N-]C(C)=O,64.9
[CH2]C(=O)NCC(N)CC,[CH2-]C(=O)NCC(N)CC,37.4